**Calculated proton affinities (gas phase, 298.15 K, ±0.4 kcal/mol)**

**N#CC(N)CC(=O)O**

| ion formed | atom | proton affinity (kcal/mol) |
| --- | --- | --- |
| N#CC([NH3+])CC(=O)O | N | 207.4 |
| [NH+]#CC(N)CC(=O)O | N | 193.0 |

**N#CC(N)CCCl**

| ion formed | atom | proton affinity (kcal/mol) |
| --- | --- | --- |
| N#CC([NH3+])CCCl | N | 204.8 |
| [NH+]#CC(N)CCCl | N | 188.7 |

**N#CC(N)CCN**

| ion formed | atom | proton affinity (kcal/mol) |
| --- | --- | --- |
| N#CC(N)CC[NH3+] | N | 222.7 |
| N#CC([NH3+])CCN | N | 219.0 |
| [NH+]#CC(N)CCN | N | 194.8 |